## Computed conformers (isolated molecules, atoms numbered as in the SMILES, hydrogens last, from a machine-learned potential, ±0.4 kJ/mol)

### CC(C)(CCN)[C@@H]1[C@@H]([C@@H](Br)CCc2nnsn2)S[C@@]1(O)S(C)(=O)=O

conformer: shape | energy above the lowest (kJ/mol)
- 1: C1-C2-C4-C5 -169°; C2-C4-C5-N6 -166°; C4-C5-N6-H35 -175°; C1-C2-C7-C8 57°; C7-C8-C9-Br10 166° | 0.0
- 2: C1-C2-C4-C5 -19°; C2-C4-C5-N6 -66°; C4-C5-N6-H35 -150°; C1-C2-C7-C8 -162°; C7-C8-C9-Br10 42°; hydrogen bond N6-H···O24 2.30 Å; hydrogen bond O20-H···N6 1.64 Å | 1.3
- 3: C1-C2-C4-C5 -159°; C2-C4-C5-N6 -66°; C4-C5-N6-H35 -67°; C1-C2-C7-C8 60°; C7-C8-C9-Br10 48°; hydrogen bond N6-H···O23 2.17 Å | 1.9
- 4: C1-C2-C4-C5 39°; C2-C4-C5-N6 62°; C4-C5-N6-H35 -175°; C1-C2-C7-C8 160°; C7-C8-C9-Br10 46° | 12.7
- 5: C1-C2-C4-C5 56°; C2-C4-C5-N6 180°; C4-C5-N6-H35 175°; C1-C2-C7-C8 54°; C7-C8-C9-Br10 170°; hydrogen bond O20-H···O23 2.14 Å | 14.7

### CC(C)(CCN)[C@@H]1[C@@H]([C@@H](Br)CCc2nnsn2)S[C@]1(O)S(C)(=O)=O

- 1: C1-C2-C4-C5 -170°; C2-C4-C5-N6 85°; C4-C5-N6-H35 168°; C1-C2-C7-C8 57°; C7-C8-C9-Br10 47° | 0.0
- 2: C1-C2-C4-C5 -78°; C2-C4-C5-N6 60°; C4-C5-N6-H35 175°; C1-C2-C7-C8 51°; C7-C8-C9-Br10 43° | 2.0
- 3: C1-C2-C4-C5 67°; C2-C4-C5-N6 -180°; C4-C5-N6-H35 178°; C1-C2-C7-C8 175°; C7-C8-C9-Br10 46° | 2.4
- 4: C1-C2-C4-C5 84°; C2-C4-C5-N6 -66°; C4-C5-N6-H35 78°; C1-C2-C7-C8 54°; C7-C8-C9-Br10 46° | 7.2
- 5: C1-C2-C4-C5 68°; C2-C4-C5-N6 -174°; C4-C5-N6-H35 58°; C1-C2-C7-C8 168°; C7-C8-C9-Br10 145° | 8.0

### CC(C)(CCN)[C@@H]1[C@H]([C@@H](Br)CCc2nnsn2)S[C@]1(O)S(C)(=O)=O

- 1: C1-C2-C4-C5 -178°; C2-C4-C5-N6 -174°; C4-C5-N6-H35 -58°; C1-C2-C7-C8 59°; C7-C8-C9-Br10 91°; hydrogen bond O20-H···O23 2.27 Å | 0.0
- 2: C1-C2-C4-C5 -78°; C2-C4-C5-N6 171°; C4-C5-N6-H35 63°; C1-C2-C7-C8 179°; C7-C8-C9-Br10 85°; hydrogen bond O20-H···O23 2.26 Å | 3.3
- 3: C1-C2-C4-C5 69°; C2-C4-C5-N6 -171°; C4-C5-N6-H35 -178°; C1-C2-C7-C8 -180°; C7-C8-C9-Br10 89° | 6.1
- 4: C1-C2-C4-C5 66°; C2-C4-C5-N6 -173°; C4-C5-N6-H35 59°; C1-C2-C7-C8 179°; C7-C8-C9-Br10 95° | 13.0
- 5: C1-C2-C4-C5 71°; C2-C4-C5-N6 101°; C4-C5-N6-H35 -164°; C1-C2-C7-C8 -63°; C7-C8-C9-Br10 91° | 14.7

### CC(C)(CCN)c1ccc(/C=C/c2nnsn2)cc1

- 1: C1-C2-C4-C5 67°; C2-C4-C5-N6 178°; C4-C5-N6-H30 -177°; C1-C2-C7-C8 -177°; C9-C10-C11-C12 4° | 0.0
- 2: C1-C2-C4-C5 67°; C2-C4-C5-N6 178°; C4-C5-N6-H30 -176°; C1-C2-C7-C8 1°; C9-C10-C11-C12 0° | 0.5
- 3: C1-C2-C4-C5 -61°; C2-C4-C5-N6 -174°; C4-C5-N6-H30 -177°; C1-C2-C7-C8 -180°; C9-C10-C11-C12 -177° | 0.9
- 4: C1-C2-C4-C5 174°; C2-C4-C5-N6 68°; C4-C5-N6-H30 57°; C1-C2-C7-C8 61°; C9-C10-C11-C12 0° | 4.1

### CC(C)(CCN)c1ccc(/C=C\c2nnsn2)cc1

- 1: C1-C2-C4-C5 68°; C2-C4-C5-N6 84°; C4-C5-N6-H30 -60°; C1-C2-C7-C8 -15°; C9-C10-C11-C12 -68° | 0.0
- 2: C1-C2-C4-C5 62°; C2-C4-C5-N6 173°; C4-C5-N6-H30 176°; C1-C2-C7-C8 -180°; C9-C10-C11-C12 41° | 3.1
- 3: C1-C2-C4-C5 64°; C2-C4-C5-N6 177°; C4-C5-N6-H30 -59°; C1-C2-C7-C8 -3°; C9-C10-C11-C12 -47° | 4.4
- 4: C1-C2-C4-C5 178°; C2-C4-C5-N6 -177°; C4-C5-N6-H30 -59°; C1-C2-C7-C8 117°; C9-C10-C11-C12 -43° | 4.7
- 5: C1-C2-C4-C5 67°; C2-C4-C5-N6 177°; C4-C5-N6-H30 65°; C1-C2-C7-C8 2°; C9-C10-C11-C12 87° | 8.8

### CC(C)(CCN)c1ccc(NC(=O)[C@@H]2CCNN2)c(C(F)(F)F)c1

- 1: C1-C2-C4-C5 62°; C2-C4-C5-N6 175°; C4-C5-N6-H35 -66°; C1-C2-C7-C8 -178°; C9-C10-N11-C12 -21° | 0.0
- 2: C1-C2-C4-C5 176°; C2-C4-C5-N6 -179°; C4-C5-N6-H35 -67°; C1-C2-C7-C8 -61°; C9-C10-N11-C12 -23° | 0.8
- 3: C1-C2-C4-C5 62°; C2-C4-C5-N6 77°; C4-C5-N6-H35 -71°; C1-C2-C7-C8 -2°; C9-C10-N11-C12 -25° | 2.6
- 4: C1-C2-C4-C5 -177°; C2-C4-C5-N6 91°; C4-C5-N6-H35 -71°; C1-C2-C7-C8 -62°; C9-C10-N11-C12 -24° | 7.4
- 5: C1-C2-C4-C5 79°; C2-C4-C5-N6 -61°; C4-C5-N6-H35 -176°; C1-C2-C7-C8 58°; C9-C10-N11-C12 9° | 10.2